Calculated conformers (isolated molecules, atoms numbered as in the SMILES, hydrogens last, ±0.4 kJ/mol)

OCn1nc(CC2(Cl)NCCN2)cc1O

conformer  shape                                                                                                                                                             ΔE (kJ/mol)
1          H16-O1-C2-N3 69°; O1-C2-N3-N4 -134°; N4-C5-C6-C7 87°; C5-C6-C7-Cl8 -176°; C13-C14-O15-H28 157°; hydrogen bond O15-H···O1 2.11 Å                                   0.0
2          H16-O1-C2-N3 -68°; O1-C2-N3-N4 133°; N4-C5-C6-C7 -75°; C5-C6-C7-Cl8 179°; C13-C14-O15-H28 -157°; hydrogen bond N9-H···N4 2.27 Å; hydrogen bond O15-H···O1 2.10 Å  0.2
3          H16-O1-C2-N3 -73°; O1-C2-N3-N4 -97°; N4-C5-C6-C7 84°; C5-C6-C7-Cl8 -177°; C13-C14-O15-H28 -5°                                                                     2.0
4          H16-O1-C2-N3 73°; O1-C2-N3-N4 99°; N4-C5-C6-C7 91°; C5-C6-C7-Cl8 -175°; C13-C14-O15-H28 4°                                                                        3.8

OCn1nc(O)c(C[C@@H](O)Nc2ccc3cnnnc3c2)n1

conformer  shape                                                                                                                        ΔE (kJ/mol)
1          H23-O1-C2-N3 -68°; O1-C2-N3-N4 74°; N4-C5-O6-H26 155°; C5-C7-C8-C9 68°; C7-C8-C9-O10 -66°; hydrogen bond O6-H···O10 1.91 Å   0.0
2          H23-O1-C2-N3 68°; O1-C2-N3-N4 -75°; N4-C5-O6-H26 -160°; C5-C7-C8-C9 -55°; C7-C8-C9-O10 66°; hydrogen bond O6-H···O10 1.83 Å  0.3
3          H23-O1-C2-N3 70°; O1-C2-N3-N4 91°; N4-C5-O6-H26 -159°; C5-C7-C8-C9 -64°; C7-C8-C9-O10 71°; hydrogen bond O6-H···O10 1.91 Å   2.3
4          H23-O1-C2-N3 -70°; O1-C2-N3-N4 76°; N4-C5-O6-H26 3°; C5-C7-C8-C9 127°; C7-C8-C9-O10 67°; hydrogen bond O10-H···N22 2.06 Å    2.6
5          H23-O1-C2-N3 73°; O1-C2-N3-N4 89°; N4-C5-O6-H26 -1°; C5-C7-C8-C9 -112°; C7-C8-C9-O10 -61°; hydrogen bond O10-H···N22 2.05 Å  3.4